Calculated reaction energies (isolated molecules, 298.15 K, ±0.5 to 1 kcal/mol)

reaction	type	heat of reaction (kcal/mol)	Gibbs energy of reaction (kcal/mol)
Clc1ccc(-n2ccnn2)cc1 + O[N+](=O)[O-] -> O=[N+]([O-])c1cc(Cl)ccc1-n1ccnn1 + O	nitration of the aromatic ring with nitric acid	-21.6	-20.2
Clc1ccc(-n2ccnn2)cc1 + ClCl -> Clc1ccc(-n2cc(Cl)nn2)cc1 + Cl	chlorination of the aromatic ring	-25.8	-25.2
Clc1ccc(-n2ccnn2)cc1 + O[N+](=O)[O-] -> O=[N+]([O-])c1cc(-n2ccnn2)ccc1Cl + O	nitration of the aromatic ring with nitric acid	-22.1	-20.7
Clc1ccc(-n2ccnn2)cc1 + ClCl -> Clc1ccc(-n2nncc2Cl)cc1 + Cl	chlorination of the aromatic ring	-23.8	-23.2
CC(=O)NCC(=O)NCCO + C -> CC(=O)NCCO + CNC(C)=O	exchange of groups with methane	6.6	2.2
CC(=O)NCC(=O)NCCO -> CC(=O)NCC(=O)NCC=O + [H][H]	loss of hydrogen from the alcohol	19.9	9.7
CC(=O)NCC(=O)NCCO + ClCl -> CC(=O)NCC(=O)NCC(O)Cl + Cl	chlorination of a saturated carbon	-36.1	-34.6
CC(=O)NCC(=O)NCCO + O -> CC(=O)O + NCC(=O)NCCO	hydrolysis of the C(=O)-N bond	5.8	3.9
CC(=O)NCC(=O)NCCO -> C=CNC(=O)CNC(C)=O + O	loss of water	7.6	-4.2
CC(=O)NCC(=O)NCCO + O -> CC(=O)NCC(=O)O + NCCO	hydrolysis of the C(=O)-N bond	8.5	5.9
CC(=O)NCC(=O)NCCO + C -> CCNC(C)=O + O=CNCCO	exchange of groups with methane	11.0	7.6
CC(=O)NCC(=O)NCCO + ClCl -> CC(=O)NC(Cl)C(=O)NCCO + Cl	chlorination of a saturated carbon	-28.0	-27.2
CC(C)c1cccc(C(F)(F)F)c1C(C)(C)C + C -> CC(C)C + Cc1c(C(C)C)cccc1C(F)(F)F	exchange of groups with methane	-15.5	-18.7
CC(C)c1cccc(C(F)(F)F)c1C(C)(C)C + ClCl -> CC(C)c1cc(Cl)cc(C(F)(F)F)c1C(C)(C)C + Cl	chlorination of the aromatic ring	-29.2	-28.6
CC(C)c1cccc(C(F)(F)F)c1C(C)(C)C + ClCl -> CC(CCl)c1cccc(C(F)(F)F)c1C(C)(C)C + Cl	chlorination of a saturated carbon	-28.9	-28.2
CC(C)c1cccc(C(F)(F)F)c1C(C)(C)C + O[N+](=O)[O-] -> CC(C)c1c([N+](=O)[O-])ccc(C(F)(F)F)c1C(C)(C)C + O	nitration of the aromatic ring with nitric acid	-22.0	-20.4
CC(C)c1cccc(C(F)(F)F)c1C(C)(C)C + ClCl -> CC(C)c1cccc(C(F)(F)F)c1C(C)(C)CCl + Cl	chlorination of a saturated carbon	-28.4	-27.4
CC(C)c1cccc(C(F)(F)F)c1C(C)(C)C + O[N+](=O)[O-] -> CC(C)c1cc([N+](=O)[O-])cc(C(F)(F)F)c1C(C)(C)C + O	nitration of the aromatic ring with nitric acid	-30.2	-28.7
CC(C)c1cccc(C(F)(F)F)c1C(C)(C)C + C -> CC + CC(C)c1cccc(C(F)(F)F)c1C(C)C	exchange of groups with methane	-10.8	-12.9
CC(C)c1cccc(C(F)(F)F)c1C(C)(C)C + ClCl -> CC(C)c1ccc(Cl)c(C(F)(F)F)c1C(C)(C)C + Cl	chlorination of the aromatic ring	-23.0	-22.5
C#CCC(=O)N(C)CC1CC1 + O -> C#CCC(=O)O + CNCC1CC1	hydrolysis of the C(=O)-N bond	7.4	5.4
C#CCC(=O)N(C)CC1CC1 + [H][H] -> C#CCC(=O)N(C)CCCC	opening of the three-membered ring with hydrogen	-35.9	-28.5
C#CCC(=O)N(C)CC1CC1 + C -> C#CCC + CN(C=O)CC1CC1	exchange of groups with methane	4.5	2.0
C#CCC(=O)N(C)CC1CC1 + ClCl -> C#CCC(=O)N(C)C(Cl)C1CC1 + Cl	chlorination of a saturated carbon	-31.6	-30.8
C#CCC(=O)N(C)CC1CC1 + [H][H] -> C=CCC(=O)N(C)CC1CC1	hydrogenation of the C#C bond to C=C	-41.0	-32.3
C#CCC(=O)N(C)CC1CC1 + ClCl -> C#CCC(=O)N(C)CC1(Cl)CC1 + Cl	chlorination of a saturated carbon	-30.4	-29.4
C#CCC(=O)N(C)CC1CC1 + C -> C#C + CCC(=O)N(C)CC1CC1	exchange of groups with methane	5.3	5.0
C#CCC(=O)N(C)CC1CC1 + [H][H] -> C#CCC(=O)N(C)CC(C)C	opening of the three-membered ring with hydrogen	-38.2	-30.1
COC(=O)CC(O)=CCC#N + ClCl -> COC(=O)C(Cl)C(O)=CCC#N + Cl	chlorination of a saturated carbon	-24.1	-23.6
COC(=O)CC(O)=CCC#N + C -> CCC(O)=CCC#N + COC=O	exchange of groups with methane	11.3	8.9
COC(=O)CC(O)=CCC#N + Br -> COC(=O)CC(O)(Br)CCC#N	addition of hydrogen bromide to the C=C bond	-17.4	-5.8
COC(=O)CC(O)=CCC#N + O -> COC(=O)CC(O)=CCC(N)=O	addition of water to the C≡N bond	-19.2	-7.5
COC(=O)CC(O)=CCC#N + O -> CO + N#CCC=C(O)CC(=O)O	hydrolysis of the C(=O)-O bond	5.7	4.3
COC(=O)CC(O)=CCC#N + [H][H] -> COC(=O)CC(O)CCC#N	hydrogenation of the C=C bond	-25.3	-16.5
COC(=O)CC(O)=CCC#N + BrBr -> COC(=O)CC(O)(Br)C(Br)CC#N	addition of bromine to the C=C bond	-26.0	-13.7
COC(=O)CC(O)=CCC#N + Cl -> COC(=O)CC(O)(Cl)CCC#N	addition of hydrogen chloride to the C=C bond	-15.1	-4.0
FCOCF + ClCl -> FCOC(F)Cl + Cl	chlorination of a saturated carbon	-28.9	-28.6
NCS(=O)(=O)NCCO -> NCS(=O)(=O)NCC=O + [H][H]	loss of hydrogen from the alcohol	19.4	10.7
NCS(=O)(=O)NCCO + ClCl -> NCS(=O)(=O)NC(Cl)CO + Cl	chlorination of a saturated carbon	-33.2	-32.7
NCS(=O)(=O)NCCO + ClCl -> NC(Cl)S(=O)(=O)NCCO + Cl	chlorination of a saturated carbon	-27.2	-27.1
NCS(=O)(=O)NCCO + C -> CCNS(=O)(=O)CN + CO	exchange of groups with methane	6.7	3.9
NCS(=O)(=O)NCCO + C -> CCO + CNS(=O)(=O)CN	exchange of groups with methane	6.4	2.9
NCS(=O)(=O)NCCO -> C=CNS(=O)(=O)CN + O	loss of water	8.0	-4.1
CC(CC#N)N(C)C + C -> CCC#N + CCN(C)C	exchange of groups with methane	3.7	1.6
CC(CC#N)N(C)C + ClCl -> CN(C)C(CCl)CC#N + Cl	chlorination of a saturated carbon	-26.9	-26.2
CC(CC#N)N(C)C + ClCl -> CC(CC#N)N(C)CCl + Cl	chlorination of a saturated carbon	-34.3	-33.8
CC(CC#N)N(C)C + O -> CC(CC(N)=O)N(C)C	addition of water to the C≡N bond	-19.1	-7.3
C#Cc1nc(CC)c[nH]1 + ClCl -> C#Cc1nc(CCCl)c[nH]1 + Cl	chlorination of a saturated carbon	-29.3	-28.5
C#Cc1nc(CC)c[nH]1 + O[N+](=O)[O-] -> C#Cc1nc(CC)c([N+](=O)[O-])[nH]1 + O	nitration of the aromatic ring with nitric acid	-28.7	-27.1
C#Cc1nc(CC)c[nH]1 + ClCl -> C#Cc1nc(CC)c(Cl)[nH]1 + Cl	chlorination of the aromatic ring	-26.4	-26.0
C#Cc1nc(CC)c[nH]1 + ClCl -> C#Cc1nc(C(C)Cl)c[nH]1 + Cl	chlorination of a saturated carbon	-30.6	-29.6
C#Cc1nc(CC)c[nH]1 + [H][H] -> C=Cc1nc(CC)c[nH]1	hydrogenation of the C#C bond to C=C	-44.0	-35.3
C#Cc1nc(CC)c[nH]1 + C -> C#C + CCc1c[nH]c(C)n1	exchange of groups with methane	4.9	4.2
O=C(O)CC=CS + [H][H] -> O=C(O)CCCS	hydrogenation of the C=C bond	-29.3	-21.0
O=C(O)CC=CS + C -> C=CS + CCC(=O)O	exchange of groups with methane	3.8	1.1
O=C(O)CC=CS + CN -> CNC(=O)CC=CS + O	condensation of the acid with methylamine	-7.1	-7.3
O=C(O)CC=CS + Cl -> O=C(O)CCC(S)Cl	addition of hydrogen chloride to the C=C bond	-13.2	-2.8
O=C(O)CC=CS + O -> O=C(O)CCC(O)S	addition of water to the C=C bond	-11.9	-0.8
O=C(O)CC=CS + C -> CC(=O)O + CC=CS	exchange of groups with methane	1.8	-1.3
O=C(O)CC=CS + O -> O=C(O)CC(O)CS	addition of water to the C=C bond	-12.2	-0.9
O=C(O)CC=CS + Br -> O=C(O)CCC(S)Br	addition of hydrogen bromide to the C=C bond	-15.7	-5.1
C#CCC(Cl)CCC(C)(C)C + C -> C#CCC(Cl)CC + CC(C)(C)C	exchange of groups with methane	1.6	0.6
C#CCC(Cl)CCC(C)(C)C + O -> C#CCC(O)CCC(C)(C)C + Cl	exchange of chlorine for hydroxyl	4.1	4.6
C#CCC(Cl)CCC(C)(C)C -> C#CC=CCCC(C)(C)C + Cl	loss of hydrogen chloride	13.9	2.6
C#CCC(Cl)CCC(C)(C)C -> C#CCC=CCC(C)(C)C + Cl	loss of hydrogen chloride	15.2	4.1
C#CCC(Cl)CCC(C)(C)C + [H][H] -> C=CCC(Cl)CCC(C)(C)C	hydrogenation of the C#C bond to C=C	-40.0	-31.3
C#CCC(Cl)CCC(C)(C)C + ClCl -> C#CC(Cl)C(Cl)CCC(C)(C)C + Cl	chlorination of a saturated carbon	-25.4	-24.7
C#CCC(Cl)CCC(C)(C)C + ClCl -> C#CCC(Cl)C(Cl)CC(C)(C)C + Cl	chlorination of a saturated carbon	-28.2	-27.1
C#CCC(Cl)CCC(C)(C)C + C -> C#CCC(Cl)CCC(C)C + CC	exchange of groups with methane	4.9	3.4
CC(=O)c1cocc1CO + CO -> COC(C)(O)c1cocc1CO	addition of methanol to the carbonyl group	-5.7	8.1
CC(=O)c1cocc1CO + C#N -> CC(O)(C#N)c1cocc1CO	addition of hydrogen cyanide to the carbonyl group	-7.4	4.7
CC(=O)c1cocc1CO + CN -> CN=C(C)c1cocc1CO + O	imine formation with methylamine	-1.6	-0.2
CC(=O)c1cocc1CO + ClCl -> CC(=O)c1cocc1C(O)Cl + Cl	chlorination of a saturated carbon	-33.1	-32.1
CC(=O)c1cocc1CO + ClCl -> CC(=O)c1coc(Cl)c1CO + Cl	chlorination of the aromatic ring	-26.3	-25.9
CC(=O)c1cocc1CO + NO -> CC(=NO)c1cocc1CO + O	oxime formation	-10.2	-8.5
CC(=O)c1cocc1CO -> CC(=O)c1cocc1C=O + [H][H]	loss of hydrogen from the alcohol	19.3	10.0
CC(=O)c1cocc1CO + ClCl -> CC(=O)c1c(CO)coc1Cl + Cl	chlorination of the aromatic ring	-25.8	-24.8